**Calculated isomers (gas phase, 298.15 K)**

C6H10O3Si (±0.5 kcal/mol)

isomer,enthalpy above the lowest of these (kcal/mol)
CC(=O)COC(=O)/C=C\[SiH3],11.5
O=C(O)C/C=C/C(=O)C[SiH3],0.0
O=C(/C=C/[C@@H]1CO1)OC[SiH3],42.6
C=CO[C@@H](/C=C/[SiH3])C(=O)O,28.1
COC(=O)[C@@H](C=O)/C=C/[SiH3],21.4

C4H10O5S2 (±0.5 kcal/mol)

isomer,enthalpy above the lowest of these (kcal/mol)
C[C@@H](OS(C)(=O)=O)S(C)(=O)=O,0.0
CS(=O)(=O)COCS(C)(=O)=O,18.6

C9H8N2 (±0.2 kcal/mol)

isomer,enthalpy above the lowest of these (kcal/mol)
N#C/C=C\c1cccc(N)c1,0.1
N#C/C=C/c1cccc(N)c1,0.0

C13H21N3O2S (±0.3 kcal/mol)

isomer,enthalpy above the lowest of these (kcal/mol)
C#C[C@@H]1CN[C@H](OC)C[C@H]1NC(=O)N1CCCSC1,1.1
C#C[C@@H]1CN[C@@H](OC)C[C@H]1NC(=O)N1CCCSC1,1.8
C#C[C@@H]1CN[C@@H](OC)C[C@@H]1NC(=O)N1CCCSC1,0.0
C#C[C@@H]1CN[C@H](OC)C[C@@H]1NC(=O)N1CCCSC1,1.7

C12H12N2O (±0.7 kcal/mol)

isomer,enthalpy above the lowest of these (kcal/mol)
C=C[C@@H](O)N/C=C/c1ccc(C#N)cc1,22.4
OCc1cnc(Cc2ccccc2)cn1,0.0
Nc1ccc(-c2cc(C3CC3)no2)cc1,34.9

C10H13ClO2 (±0.2 kcal/mol)

isomer,enthalpy above the lowest of these (kcal/mol)
Cc1ccc(C[C@@H](O)[C@@H](O)Cl)cc1,0.0
Cc1ccc(C[C@@H](O)[C@H](O)Cl)cc1,1.1

C13H16O3 (±0.3 kcal/mol)

isomer,enthalpy above the lowest of these (kcal/mol)
C[C@@H](Cc1ccccc1)OC(=O)C[C@@H]1CO1,0.3
C[C@@H](Cc1ccccc1)OC(=O)C[C@H]1CO1,0.0

C8H7NO2 (±0.5 kcal/mol)

isomer,enthalpy above the lowest of these (kcal/mol)
C=Cc1cc(C#N)c(OC)o1,41.6
C=Cc1ccc(C(=O)O)cn1,0.0
NC(=O)[C@@H]1C=C1c1ccco1,55.1